# Car of single atoms of O, O26, computed

Start (Å):
O -4.94 -0.03 0.11
O -3.50 -0.04 0.01
O -2.14 -0.05 0.02
O -0.60 -0.03 -0.10
O 0.84 0.01 -0.10
O 2.29 0.03 0.17
O 3.86 -0.08 0.05
O 5.04 0.33 -0.03
O 5.02 1.73 0.01
O 3.79 1.92 0.11
O 2.41 2.19 -0.07
O 1.75 3.48 0.03
O 0.66 3.97 -0.07
O -0.95 4.03 -0.00
O -2.22 3.65 0.12
O -2.83 2.35 -0.06
O -4.02 1.99 -0.03
O -4.95 1.50 0.08
O -1.59 -1.47 -0.07
O -4.41 -1.49 -0.04
O -3.64 -2.63 -0.02
O -2.26 -2.64 0.01
O 4.30 -1.52 0.07
O 1.57 -1.47 -0.10
O 2.29 -2.71 -0.02
O 3.58 -2.64 -0.05

Relaxed: O3, 11 O2 (oxygen) and O
Energy released: 5242 kJ/mol, ±2%

Heated to 2200 K, 1.5 ps at each temperature: 12 O2 (oxygen) and 2 O

# Cube of single atoms of S, S19

Start (Å):
S (-0.04, -0.02, -0.15); S (2.01, -0.06, -0.10); S (4.01, 0.03, -0.05); S (4.28, 1.84, 0.03); S (4.26, 3.86, -0.00); S (2.56, 4.29, -0.02); S (0.62, 4.37, 0.08); S (-0.01, 2.89, 0.02); S (0.10, -0.03, 3.13); S (2.89, 0.00, 4.30); S (4.27, 0.61, 4.26); S (4.30, 2.62, 4.19); S (3.68, 4.33, 4.22); S (1.73, 4.26, 4.28); S (-0.09, 3.99, 4.27); S (-0.09, 2.00, 4.20); S (4.22, 0.04, 2.24); S (4.24, 4.22, 2.13); S (0.05, 4.28, 2.06)

Relaxed: S19
Energy released: 32.2 eV, ±2%

Relaxed positions (Å):
S 1.08 0.10 2.74
S 0.73 0.47 4.57
S 3.73 1.28 0.41
S 3.79 3.19 1.09
S 4.28 4.48 -0.59
S 3.00 3.57 -2.13
S 1.15 4.10 -1.58
S 0.52 2.58 -0.33
S -1.44 1.32 4.66
S 4.92 -0.37 2.92
S 5.76 0.93 4.26
S 4.59 2.59 4.44
S 3.23 2.19 5.95
S 1.39 2.45 5.16
S -1.41 3.39 2.11
S -1.81 1.43 2.72
S 5.44 0.32 1.07
S 3.47 6.10 0.04
S 0.55 3.42 1.56

Heated to 2200 K, 1.5 ps at each temperature: S6, S5, S4 and 2 S2

# Table of single atoms of Ca and F, Ca14F8

Start (Å):
F -4.26 -2.83 0.02
Ca -2.29 -2.96 -0.12
F -0.20 -2.91 0.11
Ca 1.79 -2.91 -0.00
Ca 3.86 -3.03 -0.08
Ca 4.41 -1.24 0.01
F 4.19 0.82 0.05
Ca 4.21 2.83 0.03
F 2.28 2.92 -0.03
Ca 0.19 2.93 -0.02
Ca -1.79 2.84 0.01
F -3.87 2.86 -0.05
Ca -4.23 1.35 -0.09
F -4.41 -0.82 -0.02
F -4.27 -2.89 -2.18
Ca -4.39 -2.92 -4.53
Ca -4.42 2.83 -2.16
Ca -4.26 2.90 -4.34
F 4.30 -3.04 -2.17
Ca 4.29 -2.79 -4.31
Ca 4.37 2.92 -2.14
Ca 4.20 2.78 -4.28

Relaxed: Ca14F8
Energy released: 4356 kJ/mol, ±2%

Heated to 2200 K, 1.5 ps at each temperature: Ca13F8 and Ca